# Enthalpies of isomers (computed, gas phase, 298.15 K)

## C5H7NO (±1.4 kJ/mol)

isomer: ΔH relative to the lowest isomer listed (kJ/mol)
- CCc1cnco1: 0.0
- C/C=C(\O)CC#N: 31.3
- C#CCC/N=C/O: 159.3
- COn1cccc1: 198.5

## C5H10NOP (±0.8 kJ/mol)

- CP(C)[N@@]1C[C@@H]1C=O: 0.0
- CP(C)[N@@]1C[C@H]1C=O: 10.5

## C11H11N5O2S (±3 kJ/mol)

- NCC(=O)Nc1ccc(C(=O)Cc2nnsn2)cc1: 0.0
- O=C(Nc1nnno1)Nc1cccc2c1CCSC2: 72.8
- O=C(Nc1nnc2cccnc2n1)[C@@H]1CCOCS1: 73.4
- C=Cc1ncc(COc2ncsn2)nc1C(=O)CN: 103.3
- O=S(=O)(N[C@@H]1CCc2nncnc21)c1cccnc1: 136.6